## Isomers of C8H8BNO5, calculated (gas phase, 298.15 K, ±3 kJ/mol)

| isomer | enthalpy above the lowest of these (kJ/mol) |
| --- | --- |
| O=[N+]([O-])c1ccc([C@@H]2O[C@H]2B(O)O)cc1 | 409.8 |
| O=C(Cc1ccc([N+](=O)[O-])cc1)B(O)O | 329.5 |
| O=C(CB(O)O)c1ccc([N+](=O)[O-])cc1 | 287.3 |
| O=C1NC(=O)[C@@H](c2ccco2)[C@@H]1B(O)O | 0.0 |